A relaxed molecule: calculated positions (Å); atoms in the order of the SMILES, hydrogens last

Cc1ccc(C/C(S)=N/O)cc1

Bonds of each atom but hydrogen, with their lengths:
C1: C2 1.50, H13 1.09, H14 1.09, H15 1.09
C2: C1 1.50, C3 1.40, C12 1.39
C3: C2 1.40, C4 1.39, H16 1.07
C4: C3 1.39, C5 1.39, H17 1.08
C5: C4 1.39, C6 1.51, C11 1.38
C6: C5 1.51, C7 1.50, H18 1.09, H19 1.09
C7: C6 1.50, S8 1.75, N9 1.28
S8: C7 1.75, H20 1.34
N9: C7 1.28, O10 1.40
O10: N9 1.40, H21 0.96
C11: C5 1.38, C12 1.39, H22 1.08
C12: C2 1.39, C11 1.39, H23 1.08

Double bond: C7=N9
Aromatic bonds: C2:C3, C2:C12, C3:C4, C4:C5, C5:C11, C11:C12

C7=N9 Z: S8 and O10 on the same side

{"atoms": ["C", "C", "C", "C", "C", "C", "C", "S", "N", "O", "C", "C", "H", "H", "H", "H", "H", "H", "H", "H", "H", "H", "H"],
 "positions": [[3.85, -0.16, -0.42], [2.39, 0.15, -0.27], [1.65, -0.38, 0.79], [0.29, -0.11, 0.92], [-0.36, 0.7, -0.01], [-1.83, 1.0, 0.16], [-2.68, -0.24, 0.18], [-2.73, -1.15, -1.31], [-3.26, -0.53, 1.28], [-4.01, -1.71, 1.2], [0.37, 1.23, -1.06], [1.73, 0.96, -1.19], [4.34, 0.53, -1.1], [4.36, -0.11, 0.54], [3.99, -1.17, -0.81], [2.14, -1.01, 1.51], [-0.27, -0.54, 1.74], [-2.01, 1.53, 1.09], [-2.17, 1.64, -0.66], [-3.58, -2.08, -0.86], [-4.38, -1.78, 2.08], [-0.12, 1.86, -1.79], [2.28, 1.38, -2.02]]}